**Reaction thermochemistry (calculated, gas phase, 298.15 K, ±0.03 eV)**

| reaction | type | reaction enthalpy (eV) | Gibbs energy of reaction (eV) |
| --- | --- | --- | --- |
| CC(C)CNC(=O)CS(C)(=O)=O + C -> CCC + CCNC(=O)CS(C)(=O)=O | exchange of groups with methane | 0.232 | 0.136 |
| CCC(=O)NC + ClCl -> CNC(=O)CCCl + Cl | chlorination of a saturated carbon | -1.256 | -1.225 |
| CCC(=O)NCBr + ClCl -> CC(Cl)C(=O)NCBr + Cl | chlorination of a saturated carbon | -1.269 | -1.222 |
| CCC(=O)NCC(=O)O + CO -> CCC(=O)NCC(=O)OC + O | esterification with methanol | -0.224 | -0.168 |